Computed reaction thermochemistry (gas phase, 298.15 K, from a machine-learned potential, ±0.8 kcal/mol):

reaction: heat of reaction (kcal/mol)
Cc1c[nH]c2cc(N(C)C)ccc12 + ClCl = CN(C)c1ccc2c(CCl)c[nH]c2c1 + Cl: -28.2
Cc1c[nH]c2cc(N(C)C)ccc12 + O[N+](=O)[O-] = Cc1c[nH]c2cc(N(C)C)c([N+](=O)[O-])cc12 + O: -26.7
Cc1c[nH]c2cc(N(C)C)ccc12 + ClCl = Cc1c[nH]c2cc(N(C)CCl)ccc12 + Cl: -34.3
Cc1c[nH]c2cc(N(C)C)ccc12 + O[N+](=O)[O-] = Cc1c[nH]c2cc(N(C)C)cc([N+](=O)[O-])c12 + O: -29.6
Cc1c[nH]c2cc(N)ccc12 + O[N+](=O)[O-] = Cc1c[nH]c2c([N+](=O)[O-])c(N)ccc12 + O: -37.2
Cc1c[nH]c2cc(N)ccc12 + O[N+](=O)[O-] = Cc1c([N+](=O)[O-])[nH]c2cc(N)ccc12 + O: -32.4
Cc1c[nH]c2cc(N)ccc12 + ClCl = Cc1c[nH]c2cc(N)cc(Cl)c12 + Cl: -29.6
Cc1c[nH]c2cc(N)ccc12 + ClCl = Cc1c[nH]c2c(Cl)c(N)ccc12 + Cl: -31.6
Cc1c[nH]c2cc(O)ccc12 + ClCl = Cc1c(Cl)[nH]c2cc(O)ccc12 + Cl: -28.5
Cc1c[nH]c2cc(O)ccc12 + O[N+](=O)[O-] = Cc1c[nH]c2cc(O)c([N+](=O)[O-])cc12 + O: -35.5
Cc1c[nH]c2cc(O)ccc12 + ClCl = Oc1ccc2c(CCl)c[nH]c2c1 + Cl: -28.0
Cc1c[nH]c2cc(O)ccc12 + O[N+](=O)[O-] = Cc1c[nH]c2cc(O)cc([N+](=O)[O-])c12 + O: -28.2
Cc1c[nH]c2cc(S(C)(=O)=O)ccc12 + ClCl = Cc1c[nH]c2cc(S(=O)(=O)CCl)ccc12 + Cl: -23.6
Cc1c[nH]c2cc(S(C)(=O)=O)ccc12 + ClCl = Cc1c(Cl)[nH]c2cc(S(C)(=O)=O)ccc12 + Cl: -28.1
Cc1c[nH]c2cc(S(C)(=O)=O)ccc12 + ClCl = CS(=O)(=O)c1ccc2c(CCl)c[nH]c2c1 + Cl: -27.3
Cc1c[nH]c2cc(S(C)(=O)=O)ccc12 + O[N+](=O)[O-] = Cc1c[nH]c2cc(S(C)(=O)=O)cc([N+](=O)[O-])c12 + O: -26.4